**Enthalpies of homolysis, computed (gas phase, 298.15 K, from a machine-learned potential, ±0.5 kcal/mol)**

O=CCC(CC(=O)O)C(F)(F)F

| bond | radicals formed | enthalpy of homolysis (kcal/mol) |
| --- | --- | --- |
| C-C | [CH]=O + [CH2]C(CC(=O)O)C(F)(F)F | 83.1 |
| C-C | [CH2]C=O + O=C(O)C[CH]C(F)(F)F | 83.0 |
| C-C | O=CC[CH]C(F)(F)F + [CH2]C(=O)O | 85.9 |
| C-C | [CH2]C(CC=O)C(F)(F)F + O=[C]O | 92.2 |
| C-O | O=[C]CC(CC=O)C(F)(F)F + [OH] | 110.0 |
| C-C | O=CC[CH]CC(=O)O + F[C](F)F | 98.2 |
| C-F | O=CCC(CC(=O)O)[C](F)F + [F] | 126.8 |
| C-H | O=[C]CC(CC(=O)O)C(F)(F)F + [H] | 90.3 |
| C-H | O=C[CH]C(CC(=O)O)C(F)(F)F + [H] | 92.8 |
| C-H | O=CC[C](CC(=O)O)C(F)(F)F + [H] | 99.2 |
| C-H | O=CCC([CH]C(=O)O)C(F)(F)F + [H] | 95.6 |
| O-H | [O]C(=O)CC(CC=O)C(F)(F)F + [H] | 110.4 |

COc1csc(C(C)C)n1

| bond | radicals formed | enthalpy of homolysis (kcal/mol) |
| --- | --- | --- |
| C-O | [CH3] + CC(C)c1nc([O])cs1 | 60.1 |
| C-O | C[O] + CC(C)c1n[c]cs1 | 104.6 |
| C-C | COc1cs[c]n1 + C[CH]C | 103.4 |
| C-C | C[CH]c1nc(OC)cs1 + [CH3] | 72.7 |
| C-H | [CH2]Oc1csc(C(C)C)n1 + [H] | 98.0 |
| C-H | COc1[c]sc(C(C)C)n1 + [H] | 119.4 |
| C-H | COc1csc([C](C)C)n1 + [H] | 80.7 |
| C-H | [CH2]C(C)c1nc(OC)cs1 + [H] | 101.9 |

CC(CO)C(=O)O

| bond | radicals formed | enthalpy of homolysis (kcal/mol) |
| --- | --- | --- |
| C-C | [CH3] + O=C(O)[CH]CO | 85.1 |
| C-C | C[CH]C(=O)O + [CH2]O | 80.9 |
| C-O | [CH2]C(C)C(=O)O + [OH] | 96.6 |
| C-C | C[CH]CO + O=[C]O | 93.4 |
| C-O | CC([C]=O)CO + [OH] | 110.0 |
| C-H | [CH2]C(CO)C(=O)O + [H] | 102.2 |
| C-H | C[C](CO)C(=O)O + [H] | 92.2 |
| C-H | CC([CH]O)C(=O)O + [H] | 95.4 |
| O-H | CC(C[O])C(=O)O + [H] | 107.2 |
| O-H | CC(CO)C([O])=O + [H] | 110.8 |

N#Cc1ccc(C(O)CC(=O)CBr)cc1

| bond | radicals formed | enthalpy of homolysis (kcal/mol) |
| --- | --- | --- |
| C-C | [C]#N + O=C(CBr)CC(O)c1cc[c]cc1 | 134.2 |
| C-C | N#Cc1cc[c]cc1 + O=C(CBr)C[CH]O | 99.8 |
| C-O | N#Cc1ccc([CH]CC(=O)CBr)cc1 + [OH] | 86.3 |
| C-C | N#Cc1ccc([CH]O)cc1 + [CH2]C(=O)CBr | 69.4 |
| C-C | [CH2]C(O)c1ccc(C#N)cc1 + O=[C]CBr | 86.4 |
| C-C | N#Cc1ccc(C(O)C[C]=O)cc1 + [CH2]Br | 82.5 |
| C-Br | [CH2]C(=O)CC(O)c1ccc(C#N)cc1 + [Br] | 62.0 |
| C-H | N#Cc1[c]cc(C(O)CC(=O)CBr)cc1 + [H] | 114.6 |
| C-H | N#Cc1c[c]c(C(O)CC(=O)CBr)cc1 + [H] | 113.0 |
| C-H | N#Cc1ccc([C](O)CC(=O)CBr)cc1 + [H] | 81.9 |
| O-H | N#Cc1ccc(C([O])CC(=O)CBr)cc1 + [H] | 108.4 |
| C-H | N#Cc1ccc(C(O)[CH]C(=O)CBr)cc1 + [H] | 94.5 |
| C-H | N#Cc1ccc(C(O)CC(=O)[CH]Br)cc1 + [H] | 90.6 |

COC(NC(=O)c1ccccc1)C(N)=O

| bond | radicals formed | enthalpy of homolysis (kcal/mol) |
| --- | --- | --- |
| C-O | [CH3] + NC(=O)C([O])NC(=O)c1ccccc1 | 84.8 |
| C-O | C[O] + NC(=O)[CH]NC(=O)c1ccccc1 | 74.3 |
| C-N | CO[CH]C(N)=O + [NH]C(=O)c1ccccc1 | 88.9 |
| C-N | COC([NH])C(N)=O + O=[C]c1ccccc1 | 96.2 |
| C-C | COC(N[C]=O)C(N)=O + [c]1ccccc1 | 102.4 |
| C-C | CO[CH]NC(=O)c1ccccc1 + N[C]=O | 84.1 |
| C-N | COC([C]=O)NC(=O)c1ccccc1 + [NH2] | 104.6 |
| C-H | [CH2]OC(NC(=O)c1ccccc1)C(N)=O + [H] | 97.8 |
| C-H | CO[C](NC(=O)c1ccccc1)C(N)=O + [H] | 88.6 |
| N-H | COC([N]C(=O)c1ccccc1)C(N)=O + [H] | 107.9 |
| C-H | COC(NC(=O)c1[c]cccc1)C(N)=O + [H] | 111.4 |
| C-H | COC(NC(=O)c1c[c]ccc1)C(N)=O + [H] | 112.8 |
| C-H | COC(NC(=O)c1cc[c]cc1)C(N)=O + [H] | 112.9 |
| N-H | COC(NC(=O)c1ccccc1)C([NH])=O + [H] | 115.3 |

c1coc(-c2cccc3ccccc23)c1

| bond | radicals formed | enthalpy of homolysis (kcal/mol) |
| --- | --- | --- |
| C-C | [c]1ccco1 + [c]1cccc2ccccc12 | 125.7 |
| C-H | [c]1coc(-c2cccc3ccccc23)c1 + [H] | 119.8 |
| C-H | [c]1ccc(-c2cccc3ccccc23)o1 + [H] | 119.8 |
| C-H | [c]1ccc2ccccc2c1-c1ccco1 + [H] | 113.3 |
| C-H | [c]1cc(-c2ccco2)c2ccccc2c1 + [H] | 112.9 |
| C-H | [c]1ccc(-c2ccco2)c2ccccc12 + [H] | 113.3 |
| C-H | [c]1cccc2c(-c3ccco3)cccc12 + [H] | 113.0 |
| C-H | [c]1ccc2c(-c3ccco3)cccc2c1 + [H] | 112.8 |
| C-H | [c]1ccc2cccc(-c3ccco3)c2c1 + [H] | 112.6 |
| C-H | [c]1cccc2cccc(-c3ccco3)c12 + [H] | 110.6 |
| C-H | [c]1ccoc1-c1cccc2ccccc12 + [H] | 118.1 |

CCCC#N

| bond | radicals formed | enthalpy of homolysis (kcal/mol) |
| --- | --- | --- |
| C-C | [CH3] + [CH2]CC#N | 91.3 |
| C-C | [CH2]C + [CH2]C#N | 83.1 |
| C-C | [CH2]CC + [C]#N | 121.5 |
| C-H | [CH2]CCC#N + [H] | 101.9 |
| C-H | C[CH]CC#N + [H] | 100.2 |
| C-H | CC[CH]C#N + [H] | 92.9 |